Bond dissociation enthalpies, computed (gas phase, 298.15 K, ±1.9 kJ/mol)

**methylsulfinylcyclopropane (CS(=O)C1CC1)**

bond  radicals formed                        bond dissociation enthalpy (kJ/mol)
C-H   CS(=O)C1[CH]C1 + hydrogen atom ([H])   456.7
C-H   CS(=O)[C]1CC1 + hydrogen atom ([H])    445.9
C-H   [CH2]S(=O)C1CC1 + hydrogen atom ([H])  427.8
C-S   C[S]=O + [CH]1CC1                      268.8
C-S   methyl radical ([CH3]) + O=[S]C1CC1    226.1

**CS(=O)C1CC1CO**

bond  radicals formed                             bond dissociation enthalpy (kJ/mol)
C-H   CS(=O)C1[CH]C1CO + hydrogen atom ([H])      454.9
O-H   CS(=O)C1CC1C[O] + hydrogen atom ([H])       444.1
C-H   CS(=O)C1C[C]1CO + hydrogen atom ([H])       441.8
C-H   CS(=O)[C]1CC1CO + hydrogen atom ([H])       440.4
C-H   [CH2]S(=O)C1CC1CO + hydrogen atom ([H])     426.0
C-C   CS(=O)C1[CH]C1 + [CH2]O                     409.7
C-H   CS(=O)C1CC1[CH]O + hydrogen atom ([H])      390.6
C-O   [CH2]C1CC1S(C)=O + hydroxyl radical ([OH])  389.0
C-S   C[S]=O + OCC1[CH]C1                         275.0
C-S   methyl radical ([CH3]) + O=[S]C1CC1CO       233.3

**CS(=O)C1CC1N**

bond  radicals formed                         bond dissociation enthalpy (kJ/mol)
C-H   CS(=O)C1[CH]C1N + hydrogen atom ([H])   452.8
C-H   CS(=O)[C]1CC1N + hydrogen atom ([H])    443.0
C-H   [CH2]S(=O)C1CC1N + hydrogen atom ([H])  427.9
C-H   CS(=O)C1C[C]1N + hydrogen atom ([H])    416.4
N-H   CS(=O)C1CC1[NH] + hydrogen atom ([H])   404.7
C-N   CS(=O)C1[CH]C1 + amino radical ([NH2])  402.1
C-S   C[S]=O + NC1[CH]C1                      271.1
C-S   methyl radical ([CH3]) + NC1CC1[S]=O    225.4

**CS(=O)C1CC1c1ccc(C(F)(F)F)cc1**

bond  radicals formed                                          bond dissociation enthalpy (kJ/mol)
C-F   CS(=O)C1CC1c1ccc([C](F)F)cc1 + fluorine atom ([F])       498.7
C-H   CS(=O)C1CC1c1c[c]c(C(F)(F)F)cc1 + hydrogen atom ([H])    481.6
C-C   CS(=O)C1[CH]C1 + FC(F)(F)c1cc[c]cc1                      476.4
C-H   CS(=O)C1CC1c1[c]cc(C(F)(F)F)cc1 + hydrogen atom ([H])    472.0
C-C   CS(=O)C1CC1c1cc[c]cc1 + F[C](F)F                         467.9
C-H   CS(=O)C1[CH]C1c1ccc(C(F)(F)F)cc1 + hydrogen atom ([H])   457.2
C-H   CS(=O)[C]1CC1c1ccc(C(F)(F)F)cc1 + hydrogen atom ([H])    449.2
C-H   [CH2]S(=O)C1CC1c1ccc(C(F)(F)F)cc1 + hydrogen atom ([H])  433.4
C-H   CS(=O)C1C[C]1c1ccc(C(F)(F)F)cc1 + hydrogen atom ([H])    410.9
C-S   C[S]=O + FC(F)(F)c1ccc(C2[CH]C2)cc1                      267.5
C-S   methyl radical ([CH3]) + O=[S]C1CC1c1ccc(C(F)(F)F)cc1    231.4